## Proton affinities, computed (gas phase, 298.15 K, ±2 kJ/mol)

### CC(=O)NCCCCN

ion formed,atom,proton affinity (kJ/mol)
CC(=O)NCCCC[NH3+],N,1001
CC(=[OH+])NCCCCN,O,955

### CC(=O)NCCCCc1ccccc1

ion formed,atom,proton affinity (kJ/mol)
CC(=[OH+])NCCCCc1ccccc1,O,928

### CC(=O)NCCCF

ion formed,atom,proton affinity (kJ/mol)
CC(=[OH+])NCCCF,O,910

### CC(=O)NCCCOC(C)=O

ion formed,atom,proton affinity (kJ/mol)
CC(=O)OCCCNC(C)=[OH+],O,939
CC(=O)NCCCOC(C)=[OH+],O,896

### CC(=O)NCCCOS(C)(=O)=O

ion formed,atom,proton affinity (kJ/mol)
CC(=[OH+])NCCCOS(C)(=O)=O,O,936

### CC(=O)NCCCP(=O)(O)O

ion formed,atom,proton affinity (kJ/mol)
CC(=[OH+])NCCCP(=O)(O)O,O,946

### CC(=O)NCCCS(C)(=O)=O

ion formed,atom,proton affinity (kJ/mol)
CC(=[OH+])NCCCS(C)(=O)=O,O,934

### CC(=O)NCCC[N+](=O)[O-]

ion formed,atom,proton affinity (kJ/mol)
CC(=[OH+])NCCC[N+](=O)[O-],O,902

### CC(=O)OCCCC(C)(C)C

ion formed,atom,proton affinity (kJ/mol)
CC(=[OH+])OCCCC(C)(C)C,O,840
CC(=O)[OH+]CCCC(C)(C)C,O,766

### CC(=O)OCCCC(N)=O

ion formed,atom,proton affinity (kJ/mol)
CC(=O)OCCCC(N)=[OH+],O,925

### CC(=O)OCCCC=O

ion formed,atom,proton affinity (kJ/mol)
CC(=[OH+])OCCCC=O,O,876
CC(=O)OCCCC=[OH+],O,842

### CC(=O)OCCCCC(=O)O

ion formed,atom,proton affinity (kJ/mol)
CC(=O)OCCCCC(O)=[OH+],O,887
CC(=[OH+])OCCCCC(=O)O,O,877